Computed positions (Å), a relaxed molecule. Atoms in the order of the SMILES, hydrogens last

C#CC(=O)OC:

Double bond: C3=O4
Triple bond: C1#C2

Angles: C1–C2–C3 178°, C2–C3–O4 124°, C2–C3–O5 111°, O4–C3–O5 125°, C3–O5–C6 114°

Positions:
C1 -1.515 -2.457 -0.423
C2 -0.746 -1.533 -0.348
C3 0.218 -0.452 -0.296
O4 1.307 -0.495 -0.807
O5 -0.264 0.589 0.388
C6 0.641 1.700 0.474
H7 -2.194 -3.271 -0.489
H8 0.877 2.068 -0.520
H9 0.117 2.451 1.051
H10 1.559 1.398 0.971